## Calculated bond dissociation enthalpy by substituent (isolated molecules, 298.15 K, ±0.02 eV)

| substituent | molecule | product | bond dissociation enthalpy (eV) |
| --- | --- | --- | --- |
| trimethylsilyl | COCCCC[Si](C)(C)C | COCCC[CH][Si](C)(C)C + [H] | 4.177 |
| 2-oxopropyl | COCCCCCC(C)=O | COCCC[CH]CC(C)=O + [H] | 4.253 |
| carboxy | COCCCCC(=O)O | COCCC[CH]C(=O)O + [H] | 4.078 |
| ethyl | CCCCCCOC | CC[CH]CCCOC + [H] | 4.285 |
| cyclopropyl | COCCCCC1CC1 | COCCC[CH]C1CC1 + [H] | 4.205 |
| mercapto | COCCCCS | COCCC[CH]S + [H] | 4.054 |
| chloromethyl | COCCCCCCl | COCCC[CH]CCl + [H] | 4.257 |
| nitro | COCCCC[N+](=O)[O-] | COCCC[CH][N+](=O)[O-] + [H] | 4.125 |
| formyl | COCCCCC=O | COCCC[CH]C=O + [H] | 3.931 |
| hydroxy | COCCCCO | COCCC[CH]O + [H] | 4.066 |
| H | CCCCOC | [CH2]CCCOC + [H] | 4.394 |
| acetamido | COCCCCNC(C)=O | COCCC[CH]NC(C)=O + [H] | 3.999 |
| trifluoromethoxy | COCCCCOC(F)(F)F | COCCC[CH]OC(F)(F)F + [H] | 4.291 |
| dimethylamino | COCCCCN(C)C | COCCC[CH]N(C)C + [H] | 3.978 |
| isopropyl | COCCCCC(C)C | COCCC[CH]C(C)C + [H] | 4.292 |
| chloro | COCCCCCl | COCCC[CH]Cl + [H] | 4.226 |
| fluoromethyl | COCCCCCF | COCCC[CH]CF + [H] | 4.325 |

| substituent | molecule | product | bond dissociation enthalpy (eV) |
| --- | --- | --- | --- |
| benzyl | NC(Cc1ccccc1)C(=O)OCC=O | NC(Cc1ccccc1)C(=O)O[CH]C=O + [H] | 3.915 |
| acetyl | CC(=O)C(N)C(=O)OCC=O | CC(=O)C(N)C(=O)O[CH]C=O + [H] | 3.902 |
| acetamido | CC(=O)NC(N)C(=O)OCC=O | CC(=O)NC(N)C(=O)O[CH]C=O + [H] | 3.953 |
| tert-butyl | CC(C)(C)C(N)C(=O)OCC=O | CC(C)(C)C(N)C(=O)O[CH]C=O + [H] | 3.841 |
| bromo | NC(Br)C(=O)OCC=O | NC(Br)C(=O)O[CH]C=O + [H] | 3.917 |
| mercapto | NC(S)C(=O)OCC=O | NC(S)C(=O)O[CH]C=O + [H] | 3.979 |
| trifluoromethyl | NC(C(=O)OCC=O)C(F)(F)F | NC(C(=O)O[CH]C=O)C(F)(F)F + [H] | 3.940 |
| isopropyl | CC(C)C(N)C(=O)OCC=O | CC(C)C(N)C(=O)O[CH]C=O + [H] | 3.894 |
| vinyl | C=CC(N)C(=O)OCC=O | C=CC(N)C(=O)O[CH]C=O + [H] | 3.841 |
| methyl | CC(N)C(=O)OCC=O | CC(N)C(=O)O[CH]C=O + [H] | 3.920 |
| ethynyl | C#CC(N)C(=O)OCC=O | C#CC(N)C(=O)O[CH]C=O + [H] | 3.896 |
| methylsulfonyl | CS(=O)(=O)C(N)C(=O)OCC=O | CS(=O)(=O)C(N)C(=O)O[CH]C=O + [H] | 3.937 |
| hydroxy | NC(O)C(=O)OCC=O | NC(O)C(=O)O[CH]C=O + [H] | 3.863 |
| aminomethyl | NCC(N)C(=O)OCC=O | NCC(N)C(=O)O[CH]C=O + [H] | 3.894 |
| acetoxy | CC(=O)OC(N)C(=O)OCC=O | CC(=O)OC(N)C(=O)O[CH]C=O + [H] | 3.919 |
| dimethylamino | CN(C)C(N)C(=O)OCC=O | CN(C)C(N)C(=O)O[CH]C=O + [H] | 4.009 |
| formyl | NC(C=O)C(=O)OCC=O | NC(C=O)C(=O)O[CH]C=O + [H] | 3.962 |
| cyano | N#CC(N)C(=O)OCC=O | N#CC(N)C(=O)O[CH]C=O + [H] | 3.970 |
| methoxy | COC(N)C(=O)OCC=O | COC(N)C(=O)O[CH]C=O + [H] | 3.889 |
| ethyl | CCC(N)C(=O)OCC=O | CCC(N)C(=O)O[CH]C=O + [H] | 3.936 |
| cyclopropyl | NC(C(=O)OCC=O)C1CC1 | NC(C(=O)O[CH]C=O)C1CC1 + [H] | 3.860 |
| methylthio | CSC(N)C(=O)OCC=O | CSC(N)C(=O)O[CH]C=O + [H] | 3.983 |
| amino | NC(N)C(=O)OCC=O | NC(N)C(=O)O[CH]C=O + [H] | 3.859 |
| chloro | NC(Cl)C(=O)OCC=O | NC(Cl)C(=O)O[CH]C=O + [H] | 3.872 |
| methoxycarbonyl | COC(=O)C(N)C(=O)OCC=O | COC(=O)C(N)C(=O)O[CH]C=O + [H] | 3.885 |
| hydroxymethyl | NC(CO)C(=O)OCC=O | NC(CO)C(=O)O[CH]C=O + [H] | 3.878 |
| phenyl | NC(C(=O)OCC=O)c1ccccc1 | NC(C(=O)O[CH]C=O)c1ccccc1 + [H] | 3.844 |
| H | NCC(=O)OCC=O | NCC(=O)O[CH]C=O + [H] | 3.869 |
| carbamoyl | NC(=O)C(N)C(=O)OCC=O | NC(=O)C(N)C(=O)O[CH]C=O + [H] | 3.916 |
| carboxy | NC(C(=O)O)C(=O)OCC=O | NC(C(=O)O)C(=O)O[CH]C=O + [H] | 3.922 |
| fluoro | NC(F)C(=O)OCC=O | NC(F)C(=O)O[CH]C=O + [H] | 3.891 |
| nitro | NC(C(=O)OCC=O)[N+](=O)[O-] | NC(C(=O)O[CH]C=O)[N+](=O)[O-] + [H] | 3.932 |

| substituent | molecule | product | bond dissociation enthalpy (eV) |
| --- | --- | --- | --- |
| 2-oxopropyl | CC(=O)CC(C[SiH3])OC(C)=O | CC(=O)CC([CH][SiH3])OC(C)=O + [H] | 4.244 |
| mercapto | CC(=O)OC(S)C[SiH3] | CC(=O)OC(S)[CH][SiH3] + [H] | 4.240 |
| dihydroxyboryl | CC(=O)OC(C[SiH3])B(O)O | CC(=O)OC([CH][SiH3])B(O)O + [H] | 4.179 |
| H | CC(=O)OCC[SiH3] | CC(=O)OC[CH][SiH3] + [H] | 4.250 |
| cyano | CC(=O)OC(C#N)C[SiH3] | CC(=O)OC(C#N)[CH][SiH3] + [H] | 4.305 |
| methylthio | CSC(C[SiH3])OC(C)=O | CSC([CH][SiH3])OC(C)=O + [H] | 4.272 |
| isopropyl | CC(=O)OC(C[SiH3])C(C)C | CC(=O)OC([CH][SiH3])C(C)C + [H] | 4.230 |